**Bond dissociation enthalpies, computed (gas phase, 298.15 K, machine-learned potential, ±0.5 kcal/mol)**

C=Cc1ccc(C#N)o1:

bond,radicals formed,bond dissociation enthalpy (kcal/mol)
C-C,C=Cc1cc[c]o1 + [C]#N,138.8
C-C,vinyl radical ([CH]=C) + N#Cc1cc[c]o1,127.0
C-H,C=Cc1c[c]c(C#N)o1 + hydrogen atom ([H]),121.0
C-H,C=Cc1[c]cc(C#N)o1 + hydrogen atom ([H]),120.7
C-H,[CH]=Cc1ccc(C#N)o1 + hydrogen atom ([H]),113.1
C-H,C=[C]c1ccc(C#N)o1 + hydrogen atom ([H]),103.9

O=S(=O)(CCO)NCS:

bond,radicals formed,bond dissociation enthalpy (kcal/mol)
O-H,[O]CCS(=O)(=O)NCS + hydrogen atom ([H]),107.8
C-H,O=S(=O)([CH]CO)NCS + hydrogen atom ([H]),101.2
N-H,O=S(=O)(CCO)[N]CS + hydrogen atom ([H]),100.0
C-O,[CH2]CS(=O)(=O)NCS + hydroxyl radical ([OH]),95.4
C-H,O=S(=O)(C[CH]O)NCS + hydrogen atom ([H]),95.3
C-H,O=S(=O)(CCO)N[CH]S + hydrogen atom ([H]),93.3
C-C,[CH2]S(=O)(=O)NCS + [CH2]O,90.6
S-H,O=S(=O)(CCO)NC[S] + hydrogen atom ([H]),88.9
C-N,[NH]S(=O)(=O)CCO + [CH2]S,82.6
C-S,O=[S](=O)NCS + [CH2]CO,77.5
N-S,O=[S](=O)CCO + [NH]CS,74.2
C-S,[CH2]NS(=O)(=O)CCO + sulfanyl radical ([SH]),70.5

CCC(O)CC(=O)CF:

bond,radicals formed,bond dissociation enthalpy (kcal/mol)
O-H,CCC([O])CC(=O)CF + hydrogen atom ([H]),108.1
C-F,[CH2]C(=O)CC(O)CC + fluorine atom ([F]),104.1
C-H,[CH2]CC(O)CC(=O)CF + hydrogen atom ([H]),101.5
C-H,C[CH]C(O)CC(=O)CF + hydrogen atom ([H]),100.1
C-O,CC[CH]CC(=O)CF + hydroxyl radical ([OH]),98.2
C-H,CC[C](O)CC(=O)CF + hydrogen atom ([H]),94.4
C-H,CCC(O)[CH]C(=O)CF + hydrogen atom ([H]),93.4
C-C,methyl radical ([CH3]) + [CH2]C(O)CC(=O)CF,90.9
C-H,CCC(O)CC(=O)[CH]F + hydrogen atom ([H]),90.8
C-C,[CH2]C(O)CC + O=[C]CF,88.2
C-C,ethyl radical ([CH2]C) + O=C(CF)C[CH]O,86.6
C-C,CCC(O)C[C]=O + [CH2]F,84.1
C-C,CC[CH]O + [CH2]C(=O)CF,82.7

CC(=O)NCCCS:

bond,radicals formed,bond dissociation enthalpy (kcal/mol)
N-H,CC(=O)[N]CCCS + hydrogen atom ([H]),107.1
C-H,[CH2]C(=O)NCCCS + hydrogen atom ([H]),97.3
C-H,CC(=O)NC[CH]CS + hydrogen atom ([H]),97.2
C-N,acetyl radical (C[C]=O) + [NH]CCCS,96.9
C-N,CC([NH])=O + [CH2]CCS,96.4
C-H,CC(=O)NCC[CH]S + hydrogen atom ([H]),93.5
C-H,CC(=O)N[CH]CCS + hydrogen atom ([H]),92.8
C-C,methyl radical ([CH3]) + O=[C]NCCCS,88.4
S-H,CC(=O)NCCC[S] + hydrogen atom ([H]),87.4
C-C,[CH2]CNC(C)=O + [CH2]S,84.8
C-C,[CH2]NC(C)=O + [CH2]CS,83.2
C-S,[CH2]CCNC(C)=O + sulfanyl radical ([SH]),75.4

C#CCC=[N+]=[N-]:

bond,radicals formed,bond dissociation enthalpy (kcal/mol)
C-H,[C]#CCC=[N+]=[N-] + hydrogen atom ([H]),132.9
C-C,[C]#C + [CH2]C=[N+]=[N-],104.8
C-H,C#CC[C]=[N+]=[N-] + hydrogen atom ([H]),95.4
C-H,C#C[CH]C=[N+]=[N-] + hydrogen atom ([H]),73.7
C-C,C#C[CH2] + [CH]=[N+]=[N-],73.1

CC(O)C(O)Cl:

bond,radicals formed,bond dissociation enthalpy (kcal/mol)
O-H,CC([O])C(O)Cl + hydrogen atom ([H]),108.5
O-H,CC(O)C([O])Cl + hydrogen atom ([H]),106.3
C-H,[CH2]C(O)C(O)Cl + hydrogen atom ([H]),103.1
C-O,CC(O)[CH]Cl + hydroxyl radical ([OH]),99.1
C-H,CC(O)[C](O)Cl + hydrogen atom ([H]),98.0
C-O,C[CH]C(O)Cl + hydroxyl radical ([OH]),97.0
C-H,C[C](O)C(O)Cl + hydrogen atom ([H]),92.7
C-C,C[CH]O + O[CH]Cl,87.5
C-C,methyl radical ([CH3]) + O[CH]C(O)Cl,87.4
C-Cl,CC(O)[CH]O + chlorine atom ([Cl]),86.4

CSC1CNCN1:

bond,radicals formed,bond dissociation enthalpy (kcal/mol)
C-H,[CH2]SC1CNCN1 + hydrogen atom ([H]),94.2
N-H,CSC1CNC[N]1 + hydrogen atom ([H]),93.0
N-H,CSC1C[N]CN1 + hydrogen atom ([H]),92.2
C-H,CSC1[CH]NCN1 + hydrogen atom ([H]),91.1
C-H,CSC1CN[CH]N1 + hydrogen atom ([H]),91.0
C-H,CS[C]1CNCN1 + hydrogen atom ([H]),90.4
C-S,methyl radical ([CH3]) + [S]C1CNCN1,74.0
C-S,C[S] + [CH]1CNCN1,67.9

Fc1ccc(CP)cc1:

bond,radicals formed,bond dissociation enthalpy (kcal/mol)
C-F,fluorine atom ([F]) + PCc1cc[c]cc1,126.6
C-H,Fc1[c]cc(CP)cc1 + hydrogen atom ([H]),115.1
C-H,Fc1c[c]c(CP)cc1 + hydrogen atom ([H]),112.9
C-C,Fc1cc[c]cc1 + [CH2]P,99.7
C-H,Fc1ccc([CH]P)cc1 + hydrogen atom ([H]),87.0
P-H,Fc1ccc(C[PH])cc1 + hydrogen atom ([H]),81.5
C-P,[CH2]c1ccc(F)cc1 + [PH2],59.2